# Conformers of C=C[C@H]1C[C@@H]2O[C@H](O)CC[C@](C)(C(=O)O)[C@H]2[C@@H](C#N)N1, calculated (isolated molecules, atoms numbered as in the SMILES, hydrogens last, ±0.1 kcal/mol)

conformer	shape	relative energy (kcal/mol)
1	C1-C2-C3-C4 123°; O6-C7-O8-H29 54°; C10-C11-C13-O14 -140°; C11-C13-O15-H37 177°; C2 on C3 axial; O6 on C5 equatorial; C11 on C16 equatorial; C18 on C17 axial	0.00
2	C1-C2-C3-C4 16°; O6-C7-O8-H29 53°; C10-C11-C13-O14 -140°; C11-C13-O15-H37 177°; C2 on C3 axial; O6 on C5 equatorial; C11 on C16 equatorial; C18 on C17 axial	0.82
3	C1-C2-C3-C4 122°; O6-C7-O8-H29 57°; C10-C11-C13-O14 37°; C11-C13-O15-H37 -177°; C2 on C3 axial; O6 on C5 equatorial; C11 on C16 equatorial; C18 on C17 axial	0.85
4	C1-C2-C3-C4 124°; O6-C7-O8-H29 57°; C10-C11-C13-O14 -94°; C11-C13-O15-H37 -176°; C2 on C3 axial; O6 on C5 equatorial; C11 on C16 equatorial; C18 on C17 axial	1.06
5	C1-C2-C3-C4 -117°; O6-C7-O8-H29 47°; C10-C11-C13-O14 -90°; C11-C13-O15-H37 -178°	2.82